Vibrations of C[C@H]1C[C@]1(OCc1cnnc(NOC(C)(C)C)n1)C(F)F, C13H20F2N4O2 (calculated, gas phase, harmonic)

Vibrational wavenumbers, cm⁻¹: 13, 21, 37, 43, 60, 66, 75, 133, 138, 161, 167, 174, 186, 201, 215, 224, 259, 265, 273, 282, 296, 320, 346, 363, 389, 409, 438, 449, 461, 475, 509, 551, 572, 611, 619, 651, 668, 740, 756, 766, 816, 838, 864, 896, 906, 920, 932, 940, 964, 967, 977, 1008, 1026, 1035, 1046, 1051, 1060, 1064, 1088, 1096, 1109, 1116, 1128, 1144, 1159, 1188, 1203, 1230, 1260, 1284, 1287, 1304, 1307, 1318, 1358, 1383, 1396, 1401, 1406, 1412, 1422, 1424, 1449, 1474, 1483, 1492, 1494, 1495, 1501, 1502, 1504, 1506, 1509, 1516, 1529, 1577, 1601, 3038, 3039, 3044, 3046, 3048, 3083, 3103, 3117, 3119, 3122, 3126, 3130, 3132, 3132, 3140, 3144, 3178, 3239, 3242, 3547
Zero-point energy: 209.5 kcal/mol
Entropy at 298.15 K (vibrations below 60 cm^-1 counted as 60): 642.4 J/(mol K)
Rotational constants (GHz): 0.539, 0.133, 0.115